## Bonds broken and formed (computed, gas phase, 298.15 K, bond dissociation enthalpies in kJ/mol, machine-learned potential, ±1.8 kJ/mol)

CCC#CCC(C)C + CCl -> C + CC(C)CC#CCCCl: ΔH -18 kJ/mol
  broken: H-C in CCC#CCC(C)C 428, C-Cl in CCl 350
  formed: H-C in C 438, C-Cl in CC(C)CC#CCCCl 358

O=CCC=S + OO -> O=CCC(O)=S + O: ΔH -337 kJ/mol
  broken: C-H in O=CCC=S 381, O-O in OO 210
  formed: C-O in O=CCC(O)=S 432, H-O in O 496

N#CCCC=O + N -> N#CN + CCC=O: ΔH 38 kJ/mol
  broken: C-C in N#CCCC=O 503, N-H in N 449
  formed: C-N in N#CN 489, C-H in CCC=O 425